Calculated geometry (gas phase, Å, at the energy minimum)

23
C8H9N3O3
C 1.855 1.028 1.987
H -0.092 1.879 1.657
H 3.146 -1.577 0.253
C 1.197 -0.749 -0.054
H -0.597 1.500 -2.338
H -3.322 -0.339 3.088
C 0.294 0.224 0.350
C 2.771 0.056 1.592
H 3.736 -0.008 2.073
H -3.048 0.047 -0.180
N -2.134 -0.059 1.684
O -3.452 -0.207 2.147
C -0.693 0.446 -2.545
N -0.978 0.379 -0.290
O -1.043 -0.361 -1.508
O -0.645 -1.380 -3.777
H 2.106 1.722 2.776
C -2.147 0.083 0.420
H 0.938 -1.433 -0.848
C 2.440 -0.823 0.570
N -0.488 0.012 -3.719
C 0.620 1.123 1.363
H -0.465 -1.561 -4.702
SMILES: O/N=C\ON(/C=N/O)c1ccccc1

23
C8H9N3O3
H 2.278 -0.968 -3.322
O -1.516 -0.230 3.483
C 2.055 -1.953 -0.093
N -0.524 0.723 -0.169
H 3.282 -2.590 -1.737
N -1.212 3.001 -0.379
H 0.723 -1.108 1.371
O -0.847 0.596 1.206
H -1.955 -0.608 4.248
H -2.637 -0.175 0.462
H -2.949 3.318 0.179
H 0.598 2.356 -0.955
H 0.485 0.546 -2.576
C 2.507 -1.914 -1.406
C 1.062 -1.084 0.347
C -2.035 -0.051 1.347
C -0.345 2.074 -0.507
C 0.945 -0.137 -1.875
H 2.481 -2.659 0.605
C 0.514 -0.171 -0.548
N -2.448 -0.488 2.463
C 1.947 -1.001 -2.294
O -2.410 2.525 0.148
SMILES: O/N=C\ON(/C=N\O)c1ccccc1

20
C5H4F3N5O3
C 0.691 0.803 1.166
F 3.183 1.881 1.950
O -0.554 -0.871 -1.766
N -1.667 1.986 0.932
H 1.173 -0.820 -0.823
N -2.226 -2.199 -2.650
N -0.817 2.382 1.841
H -1.196 -2.692 -0.965
C -1.347 -1.983 -1.763
C -0.163 0.303 0.183
C 2.841 0.625 2.159
O -2.271 -1.159 -3.583
F 3.901 -0.141 1.978
H -2.967 -1.452 -4.176
F 2.421 0.486 3.400
H -2.114 0.713 -0.628
N 0.193 -0.815 -0.566
N 0.379 1.793 1.958
O 1.908 0.186 1.248
C -1.366 0.970 0.106
SMILES: O/N=C\ONc1cnnnc1OC(F)(F)F